Conformers, computed (isolated molecules, atoms numbered as in the SMILES, hydrogens last, ±0.4 kJ/mol)

**O=C(Cc1cocn1)c1cccc(OC(F)(F)F)c1**

conformer	shape	energy above the lowest (kJ/mol)
1	O1-C2-C3-C4 -2°; C2-C3-C4-C5 2°; O1-C2-C9-C10 -177°; C12-C13-O14-C15 1°; C13-O14-C15-F16 180°	0.0
2	O1-C2-C3-C4 105°; C2-C3-C4-C5 -64°; O1-C2-C9-C10 -178°; C12-C13-O14-C15 176°; C13-O14-C15-F16 -59°	0.1
3	O1-C2-C3-C4 102°; C2-C3-C4-C5 -72°; O1-C2-C9-C10 7°; C12-C13-O14-C15 -170°; C13-O14-C15-F16 176°	0.2
4	O1-C2-C3-C4 101°; C2-C3-C4-C5 -73°; O1-C2-C9-C10 -174°; C12-C13-O14-C15 179°; C13-O14-C15-F16 61°	0.2
5	O1-C2-C3-C4 -103°; C2-C3-C4-C5 69°; O1-C2-C9-C10 178°; C12-C13-O14-C15 -2°; C13-O14-C15-F16 -179°	1.1

**O=C(Cc1nc(OCn2cccn2)n[nH]1)c1ccc2c(c1)SC2**

conformer	shape	energy above the lowest (kJ/mol)
1	O1-C2-C3-C4 95°; C2-C3-C4-N5 117°; N5-C6-O7-C8 -36°; C6-O7-C8-N9 -72°; O7-C8-N9-C10 -66°	0.0
2	O1-C2-C3-C4 -1°; C2-C3-C4-N5 -176°; N5-C6-O7-C8 -6°; C6-O7-C8-N9 -83°; O7-C8-N9-C10 90°; hydrogen bond N15-H···O1 2.07 Å	0.4
3	O1-C2-C3-C4 104°; C2-C3-C4-N5 80°; N5-C6-O7-C8 -23°; C6-O7-C8-N9 -77°; O7-C8-N9-C10 89°	2.0
4	O1-C2-C3-C4 3°; C2-C3-C4-N5 174°; N5-C6-O7-C8 -180°; C6-O7-C8-N9 179°; O7-C8-N9-C10 -80°; hydrogen bond N15-H···O1 2.07 Å	3.2
5	O1-C2-C3-C4 -7°; C2-C3-C4-N5 -169°; N5-C6-O7-C8 31°; C6-O7-C8-N9 69°; O7-C8-N9-C10 49°; hydrogen bond N15-H···O1 2.08 Å	6.4

**O=C(Cc1nc2cnccc2o1)[C@@H]1CCCc2onnc2C1**

conformer	shape	energy above the lowest (kJ/mol)
1	O1-C2-C3-C4 156°; C2-C3-C4-N5 104°; O1-C2-C13-C14 110°	0.0
2	O1-C2-C3-C4 -119°; C2-C3-C4-N5 4°; O1-C2-C13-C14 -17°	1.6
3	O1-C2-C3-C4 134°; C2-C3-C4-N5 121°; O1-C2-C13-C14 65°	4.1
4	O1-C2-C3-C4 -8°; C2-C3-C4-N5 104°; O1-C2-C13-C14 85°	5.4
5	O1-C2-C3-C4 4°; C2-C3-C4-N5 103°; O1-C2-C13-C14 41°	6.2

**O=C(Cc1nc[nH]c1/C(F)=N/O)c1ccccc1**

conformer	shape	energy above the lowest (kJ/mol)
1	O1-C2-C3-C4 6°; C2-C3-C4-N5 107°; N7-C8-C9-F10 177°; C9-N11-O12-H23 179°; O1-C2-C13-C14 179°	0.0
2	O1-C2-C3-C4 119°; C2-C3-C4-N5 110°; N7-C8-C9-F10 177°; C9-N11-O12-H23 180°; O1-C2-C13-C14 168°	1.4
3	O1-C2-C3-C4 109°; C2-C3-C4-N5 102°; N7-C8-C9-F10 175°; C9-N11-O12-H23 179°; O1-C2-C13-C14 -5°	1.7
4	O1-C2-C3-C4 98°; C2-C3-C4-N5 96°; N7-C8-C9-F10 174°; C9-N11-O12-H23 179°; O1-C2-C13-C14 -176°	1.7
5	O1-C2-C3-C4 -4°; C2-C3-C4-N5 109°; N7-C8-C9-F10 -1°; C9-N11-O12-H23 -177°; O1-C2-C13-C14 -175°	3.3

**O=C(Cc1nc[nH]c1/C(F)=N\O)c1ccccc1**

conformer	shape	energy above the lowest (kJ/mol)
1	O1-C2-C3-C4 5°; C2-C3-C4-N5 105°; N7-C8-C9-F10 178°; C9-N11-O12-H23 -179°; O1-C2-C13-C14 -1°; hydrogen bond N7-H···O12 2.07 Å	0.0
2	O1-C2-C3-C4 131°; C2-C3-C4-N5 116°; N7-C8-C9-F10 178°; C9-N11-O12-H23 -179°; O1-C2-C13-C14 -18°; hydrogen bond N7-H···O12 2.06 Å	2.0
3	O1-C2-C3-C4 130°; C2-C3-C4-N5 116°; N7-C8-C9-F10 179°; C9-N11-O12-H23 -179°; O1-C2-C13-C14 162°; hydrogen bond N7-H···O12 2.06 Å	2.0
4	O1-C2-C3-C4 137°; C2-C3-C4-N5 119°; N7-C8-C9-F10 179°; C9-N11-O12-H23 -180°; O1-C2-C13-C14 158°; hydrogen bond N7-H···O12 2.06 Å	2.1

**O=C(Cc1ncc(C(F)(F)F)cc1C(F)F)c1ncon1**

conformer	shape	energy above the lowest (kJ/mol)
1	O1-C2-C3-C4 16°; C2-C3-C4-N5 106°; C6-C7-C8-F9 141°; C12-C13-C14-F15 121°; O1-C2-C17-N18 1°	0.0
2	O1-C2-C3-C4 -6°; C2-C3-C4-N5 -118°; C6-C7-C8-F9 67°; C12-C13-C14-F15 -21°; O1-C2-C17-N18 0°	0.2
3	O1-C2-C3-C4 17°; C2-C3-C4-N5 105°; C6-C7-C8-F9 35°; C12-C13-C14-F15 119°; O1-C2-C17-N18 2°	0.2
4	O1-C2-C3-C4 12°; C2-C3-C4-N5 112°; C6-C7-C8-F9 36°; C12-C13-C14-F15 13°; O1-C2-C17-N18 4°	0.2
5	O1-C2-C3-C4 6°; C2-C3-C4-N5 117°; C6-C7-C8-F9 86°; C12-C13-C14-F15 20°; O1-C2-C17-N18 179°	2.5